Bond strengths (calculated, isolated molecules, 298.15 K, ±2 kJ/mol):

C#CC1CCCC(S)C1

bond: radicals formed | bond dissociation enthalpy (kJ/mol)
- C-C: [C]#C + SC1C[CH]CCC1 | 519.5
- C-S: C#CC1C[CH]CCC1 + [SH] | 312.7
- C-H: [C]#CC1CCCC(S)C1 + [H] | 556.4
- C-H: C#C[C]1CCCC(S)C1 + [H] | 364.8
- C-H: C#CC1[CH]CCC(S)C1 + [H] | 420.8
- C-H: C#CC1C[CH]CC(S)C1 + [H] | 414.6
- C-H: C#CC1CC[CH]C(S)C1 + [H] | 416.6
- C-H: C#CC1CCC[C](S)C1 + [H] | 390.1
- S-H: C#CC1CCCC([S])C1 + [H] | 366.8
- C-H: C#CC1[CH]C(S)CCC1 + [H] | 418.7

NC(=O)C1=CCCC1

- C-N: [NH2] + O=[C]C1=CCCC1 | 406.9
- C-C: N[C]=O + [C]1=CCCC1 | 430.9
- N-H: [NH]C(=O)C1=CCCC1 + [H] | 461.0
- C-H: NC(=O)C1=[C]CCC1 + [H] | 471.6
- C-H: NC(=O)C1=C[CH]CC1 + [H] | 340.5
- C-H: NC(=O)C1=CC[CH]C1 + [H] | 405.3
- C-H: NC(=O)C1=CCC[CH]1 + [H] | 359.2

CCCCCCCCN

- C-C: [CH3] + [CH2]CCCCCCN | 371.1
- C-C: [CH2]C + [CH2]CCCCCN | 368.7
- C-C: [CH2]CC + [CH2]CCCCN | 369.0
- C-C: [CH2]CCC + [CH2]CCCN | 368.9
- C-C: [CH2]CCCC + [CH2]CCN | 368.2
- C-C: [CH2]CCCCC + [CH2]CN | 369.5
- C-C: [CH2]CCCCCC + [CH2]N | 339.9
- C-N: [CH2]CCCCCCC + [NH2] | 354.2
- C-H: [CH2]CCCCCCCN + [H] | 424.1
- C-H: C[CH]CCCCCCN + [H] | 411.7
- C-H: CC[CH]CCCCCN + [H] | 411.8
- C-H: CCC[CH]CCCCN + [H] | 412.8
- C-H: CCCC[CH]CCCN + [H] | 413.0
- C-H: CCCCC[CH]CCN + [H] | 411.6
- C-H: CCCCCC[CH]CN + [H] | 413.2
- C-H: CCCCCCC[CH]N + [H] | 384.7
- N-H: CCCCCCCC[NH] + [H] | 416.2

C#CCC=NCC1CC1

- C-C: [C]#C + [CH2]C=NCC1CC1 | 473.7
- C-C: C#C[CH2] + [CH]=NCC1CC1 | 326.8
- C-N: C#CCC=[N] + [CH2]C1CC1 | 307.4
- C-C: C#CCC=N[CH2] + [CH]1CC1 | 366.3
- C-H: [C]#CCC=NCC1CC1 + [H] | 558.0
- C-H: C#C[CH]C=NCC1CC1 + [H] | 338.1
- C-H: C#CC[C]=NCC1CC1 + [H] | 411.3
- C-H: C#CCC=N[CH]C1CC1 + [H] | 354.9
- C-H: C#CCC=NC[C]1CC1 + [H] | 448.8
- C-H: C#CCC=NCC1[CH]C1 + [H] | 455.4